## Enthalpies of isomers (computed, gas phase, 298.15 K)

### C11H21N (±0.2 kcal/mol)

isomer                      relative enthalpy (kcal/mol)
C1CC[C@@H]2CCCCN[C@H]2CC1   0.0
C1CC[C@@H]2CCCCN[C@@H]2CC1  0.2

### C5H7FO2 (±0.18 kcal/mol)

isomer          relative enthalpy (kcal/mol)
O=CC/C(O)=C/CF  0.0
O=CC/C(O)=C\CF  1.6

### C9H7N3OS (±0.2 kcal/mol)

isomer                   relative enthalpy (kcal/mol)
C#C/C=C\CON(C#C)c1nncs1  0.0
C#C/C=C/CON(C#C)c1nncs1  0.5

### C8H13O3P (±0.5 kcal/mol)

isomer                          relative enthalpy (kcal/mol)
CC(=O)[C@@H](O)/C=C\C(=O)P(C)C  0.0
C=C(CO/C=C/C(=O)O)P(C)C         2.1